Enthalpies of homolysis of CS(=O)(=O)c1cc(F)on1, calculated (isolated molecules, 298.15 K, ±0.5 kcal/mol)

bond: radicals formed; enthalpy of homolysis (kcal/mol)
C-F: CS(=O)(=O)c1c[c]on1 + fluorine atom, [F]; 129.3
C-H: CS(=O)(=O)c1[c]c(F)on1 + hydrogen atom, [H]; 125.1
C-H: [CH2]S(=O)(=O)c1cc(F)on1 + hydrogen atom, [H]; 105.3
C-S: C[S](=O)=O + Fc1c[c]no1; 80.4
C-S: methyl radical, [CH3] + O=[S](=O)c1cc(F)on1; 76.3